**Calculated conformers (gas phase, atoms numbered as in the SMILES, hydrogens last, machine-learned potential, ±0.1 kcal/mol)**

**CP(C)[C@H]1CN[C@@](F)(C(F)(F)F)CCS1**

conformer: shape | energy above the lowest (kcal/mol)
1: C1-P2-C4-C5 171°; N6-C7-C9-F10 68° | 0.00
2: C1-P2-C4-C5 60°; N6-C7-C9-F10 -170° | 0.17
3: C1-P2-C4-C5 76°; N6-C7-C9-F10 -175° | 1.73
4: C1-P2-C4-C5 173°; N6-C7-C9-F10 -50° | 2.35
5: C1-P2-C4-C5 -42°; N6-C7-C9-F10 65° | 2.99

**C=CCC[C@H](C=C)C(N)=O**

1: C1-C2-C3-C4 115°; C2-C3-C4-C5 171°; C3-C4-C5-C6 59°; C4-C5-C6-C7 120°; C4-C5-C8-N9 156° | 0.00
2: C1-C2-C3-C4 9°; C2-C3-C4-C5 71°; C3-C4-C5-C6 -168°; C4-C5-C6-C7 119°; C4-C5-C8-N9 -161° | 0.31
3: C1-C2-C3-C4 1°; C2-C3-C4-C5 178°; C3-C4-C5-C6 -171°; C4-C5-C6-C7 119°; C4-C5-C8-N9 -161° | 0.31
4: C1-C2-C3-C4 -120°; C2-C3-C4-C5 62°; C3-C4-C5-C6 -176°; C4-C5-C6-C7 -6°; C4-C5-C8-N9 -140° | 0.49
5: C1-C2-C3-C4 -118°; C2-C3-C4-C5 -180°; C3-C4-C5-C6 -177°; C4-C5-C6-C7 -5°; C4-C5-C8-N9 76° | 0.56

**COCC(=N)CO**

1: C1-O2-C3-C4 180°; O2-C3-C4-N5 1°; C3-C4-C6-O7 -179°; C4-C6-O7-H16 -2°; hydrogen bond N5-H···O2 2.19 Å; hydrogen bond O7-H···N5 1.99 Å | 0.00
2: C1-O2-C3-C4 -82°; O2-C3-C4-N5 -13°; C3-C4-C6-O7 175°; C4-C6-O7-H16 4°; hydrogen bond O7-H···N5 2.01 Å | 0.50
3: C1-O2-C3-C4 -177°; O2-C3-C4-N5 -148°; C3-C4-C6-O7 176°; C4-C6-O7-H16 1°; hydrogen bond O7-H···N5 2.00 Å | 2.14